Computed bond dissociation enthalpies (isolated molecules, 298.15 K, ±0.5 kcal/mol)

**CCSc1cccnc1**

bond	radicals formed	bond dissociation enthalpy (kcal/mol)
C-H	CCSc1c[c]cnc1 + [H] (hydrogen atom)	112.8
C-H	CCSc1[c]ccnc1 + [H] (hydrogen atom)	111.5
C-H	CCSc1cc[c]nc1 + [H] (hydrogen atom)	107.5
C-H	CCSc1[c]nccc1 + [H] (hydrogen atom)	106.0
C-H	[CH2]CSc1cccnc1 + [H] (hydrogen atom)	100.7
C-H	C[CH]Sc1cccnc1 + [H] (hydrogen atom)	93.3
C-S	CC[S] + [c]1cccnc1	87.0
C-C	[CH3] (methyl radical) + [CH2]Sc1cccnc1	83.0
C-S	[CH2]C (ethyl radical) + [S]c1cccnc1	67.3

**CCSc1nc(C)co1**

bond	radicals formed	bond dissociation enthalpy (kcal/mol)
C-H	CCSc1nc(C)[c]o1 + [H] (hydrogen atom)	121.7
C-C	CCSc1n[c]co1 + [CH3] (methyl radical)	111.7
C-H	[CH2]CSc1nc(C)co1 + [H] (hydrogen atom)	100.9
C-H	C[CH]Sc1nc(C)co1 + [H] (hydrogen atom)	95.3
C-S	CC[S] + Cc1co[c]n1	94.7
C-H	[CH2]c1coc(SCC)n1 + [H] (hydrogen atom)	90.6
C-C	[CH3] (methyl radical) + [CH2]Sc1nc(C)co1	84.9
C-S	[CH2]C (ethyl radical) + Cc1coc([S])n1	67.8

**CCSc1nnc(O)s1**

bond	radicals formed	bond dissociation enthalpy (kcal/mol)
C-O	CCSc1nn[c]s1 + [OH] (hydroxyl radical)	113.6
C-H	[CH2]CSc1nnc(O)s1 + [H] (hydrogen atom)	100.8
C-H	C[CH]Sc1nnc(O)s1 + [H] (hydrogen atom)	95.4
C-S	CC[S] + Oc1nn[c]s1	89.5
C-C	[CH3] (methyl radical) + [CH2]Sc1nnc(O)s1	85.1
O-H	CCSc1nnc([O])s1 + [H] (hydrogen atom)	79.3
C-S	[CH2]C (ethyl radical) + Oc1nnc([S])s1	68.5

**CC[Si](C)(C)C1CS1**

bond	radicals formed	bond dissociation enthalpy (kcal/mol)
C-H	CC[Si](C)(C)C1[CH]S1 + [H] (hydrogen atom)	101.3
C-H	[CH2][Si](C)(CC)C1CS1 + [H] (hydrogen atom)	101.1
C-H	[CH2]C[Si](C)(C)C1CS1 + [H] (hydrogen atom)	98.3
C-H	C[CH][Si](C)(C)C1CS1 + [H] (hydrogen atom)	96.9
C-H	CC[Si](C)(C)[C]1CS1 + [H] (hydrogen atom)	94.7
C-Si	CC[Si](C)C + [CH]1CS1	94.0
C-Si	CC[Si](C)C1CS1 + [CH3] (methyl radical)	92.1
C-Si	[CH2]C (ethyl radical) + C[Si](C)C1CS1	88.2
C-C	[CH3] (methyl radical) + [CH2][Si](C)(C)C1CS1	86.2